**Torsional energies, computed (gas phase, the rest relaxed at each angle, atoms numbered as in the SMILES, hydrogens last, from a machine-learned potential, ±0.1 kcal/mol)**

C#CC[C@@H]1NC(=O)[C@@H]1[SiH3]:

{"c2_c3_c4_n5_angle_degrees": 0, "torsional_energy_kcal_per_mol": 4.4}
{"c2_c3_c4_n5_angle_degrees": 60, "torsional_energy_kcal_per_mol": 1.9}
{"c2_c3_c4_n5_angle_degrees": 120, "torsional_energy_kcal_per_mol": 6.5}
{"c2_c3_c4_n5_angle_degrees": 180, "torsional_energy_kcal_per_mol": 0.5}
{"c2_c3_c4_n5_angle_degrees": 240, "torsional_energy_kcal_per_mol": 4.0}
{"c2_c3_c4_n5_angle_degrees": 300, "torsional_energy_kcal_per_mol": 0.0}

C#CCSC:

{"c2_c3_s4_c5_angle_degrees": 0, "torsional_energy_kcal_per_mol": 3.1}
{"c2_c3_s4_c5_angle_degrees": 60, "torsional_energy_kcal_per_mol": 0.0}
{"c2_c3_s4_c5_angle_degrees": 120, "torsional_energy_kcal_per_mol": 3.1}
{"c2_c3_s4_c5_angle_degrees": 180, "torsional_energy_kcal_per_mol": 1.3}
{"c2_c3_s4_c5_angle_degrees": 240, "torsional_energy_kcal_per_mol": 3.1}
{"c2_c3_s4_c5_angle_degrees": 300, "torsional_energy_kcal_per_mol": 0.0}